Distorted molecules, calculated positions (Å) and forces (eV/Å, ±0.009). Atoms in the order of the SMILES, hydrogens last

**C#CCCC(=O)OOC(C)=O**

Energy above the relaxed shape: 2.380 eV

Positions:
C1 2.520 -2.819 -3.064
C2 1.836 -2.350 -2.250
C3 0.793 -2.054 -1.126
C4 0.700 -0.579 -1.267
C5 -0.300 -0.077 -0.171
O6 -0.888 -0.691 0.636
O7 -0.607 1.212 -0.452
O8 -1.321 1.851 0.542
C9 -0.907 1.903 1.779
C10 -1.910 2.442 2.758
O11 0.337 1.736 2.076
H12 3.401 -3.194 -3.853
H13 -0.135 -2.404 -1.303
H14 1.090 -2.313 -0.163
H15 0.257 -0.231 -2.268
H16 1.587 0.117 -1.023
H17 -1.384 2.850 3.645
H18 -2.429 1.548 3.140
H19 -2.613 3.038 2.203

Forces:
C1 6.581 -3.019 -6.430
C2 -4.968 0.540 5.629
C3 4.645 1.998 -3.219
C4 -1.359 4.008 1.314
C5 0.086 -0.147 -2.410
O6 -0.281 -1.328 1.715
O7 2.036 1.022 -0.577
O8 -3.824 0.457 -0.685
C9 7.528 0.318 2.606
C10 0.302 -1.621 0.145
O11 -4.861 -0.021 -1.008
H12 -3.217 1.330 2.684
H13 -2.796 -1.749 -0.922
H14 0.868 -0.674 1.378
H15 0.808 -0.603 1.398
H16 -0.760 -1.661 -0.743
H17 -0.385 0.240 -1.043
H18 -0.129 0.323 -0.207
H19 -0.274 0.588 0.374

**C=C/C=C/S[C@H](C=C)CC(=O)O**

Energy above the relaxed shape: 1.282 eV

Positions:
C1 1.809 -0.906 -4.009
C2 0.758 -0.897 -3.032
C3 1.107 -1.015 -1.661
C4 0.186 -1.055 -0.678
S5 0.497 -1.494 0.888
C6 -0.614 -0.345 1.803
C7 -2.132 -0.573 1.432
C8 -2.879 0.213 0.775
C9 -0.167 1.091 1.591
C10 1.079 1.407 2.290
O11 1.437 0.897 3.324
O12 1.780 2.419 1.565
H13 2.823 -1.005 -3.752
H14 1.541 -0.725 -5.017
H15 -0.251 -0.789 -3.325
H16 2.147 -1.268 -1.411
H17 -0.933 -0.858 -0.889
H18 -0.498 -0.591 2.807
H19 -2.419 -1.571 1.677
H20 -3.958 -0.118 0.508
H21 -2.636 1.192 0.401
H22 -1.001 1.763 2.001
H23 -0.137 1.353 0.523
H24 2.609 2.575 2.190

Forces:
C1 -4.182 0.322 2.441
C2 4.409 0.062 -2.673
C3 0.044 -0.857 0.773
C4 -2.502 1.011 -2.075
S5 0.296 -0.531 2.561
C6 -1.646 0.580 -2.164
C7 4.852 -2.272 1.985
C8 -4.909 1.727 -2.680
C9 -2.528 0.628 -0.459
C10 1.275 1.103 -0.487
O11 0.246 0.808 -0.818
O12 1.753 -1.294 3.694
H13 1.008 -0.146 0.438
H14 -0.038 -0.050 -0.841
H15 -0.871 0.163 -0.291
H16 -0.383 0.363 -0.129
H17 1.879 -0.244 0.005
H18 0.348 -0.586 1.725
H19 -0.479 -0.458 0.245
H20 1.941 0.595 0.522
H21 0.316 0.197 0.120
H22 1.198 -0.686 -0.265
H23 0.287 -0.153 0.345
H24 -2.310 -0.281 -1.974

**CP(C)/C=C/C=C/C=C\C(=O)O**

Energy above the relaxed shape: 4.565 eV

Positions:
C1 0.566 4.609 -0.238
P2 1.599 3.057 -0.106
C3 2.116 2.624 -1.719
C4 0.134 1.888 0.271
C5 0.316 0.520 0.411
C6 -0.850 -0.177 0.383
C7 -0.624 -1.585 0.570
C8 -1.817 -2.511 0.671
C9 -1.695 -3.766 0.836
C10 -0.695 -4.625 0.868
O11 0.541 -4.332 0.638
O12 -0.902 -5.863 1.055
H13 0.160 5.021 0.526
H14 -0.120 4.439 -1.146
H15 1.318 5.478 -0.689
H16 2.820 3.471 -2.208
H17 2.520 1.628 -1.760
H18 1.235 2.677 -2.428
H19 -0.646 2.351 0.316
H20 1.300 0.150 0.370
H21 -1.828 0.195 0.535
H22 0.377 -2.098 0.488
H23 -2.736 -1.905 0.590
H24 -2.641 -4.380 0.768
H25 -0.153 -6.404 0.917

Forces:
C1 4.562 -1.003 -9.007
P2 -1.243 0.070 3.903
C3 -0.471 2.498 -3.978
C4 11.675 -4.595 -1.144
C5 -0.394 5.966 -1.123
C6 0.765 -7.270 1.938
C7 -2.007 0.411 -0.869
C8 2.286 7.039 -0.695
C9 -7.712 -2.874 0.060
C10 11.365 -0.312 -1.491
O11 -2.795 0.241 0.553
O12 -4.110 -2.741 1.067
H13 -2.774 1.993 5.206
H14 0.407 0.443 1.546
H15 -1.649 -2.101 1.142
H16 -1.095 -2.146 1.457
H17 0.440 -0.119 0.006
H18 0.733 -0.382 0.525
H19 -9.209 4.569 0.534
H20 0.732 -0.916 0.031
H21 -0.672 0.692 -0.257
H22 -1.122 0.959 0.239
H23 0.107 -1.137 0.098
H24 0.583 0.927 0.475
H25 1.597 -0.212 -0.212

**C=Cc1ccc(Cl)[nH]1**

Energy above the relaxed shape: 3.410 eV

Positions:
C1 -2.433 0.096 0.547
C2 -1.455 -0.601 0.359
C3 -0.149 -0.328 0.060
C4 1.115 -1.163 -0.144
C5 2.235 -0.209 -0.362
C6 1.650 1.014 -0.369
Cl7 2.368 2.527 -0.870
N8 0.307 1.079 -0.130
H9 -3.552 -0.334 0.635
H10 -2.479 1.057 0.231
H11 -1.617 -2.024 0.482
H12 1.112 -2.177 0.125
H13 3.204 -0.604 -0.582
H14 -0.432 1.749 -0.007

Forces:
C1 -10.660 1.708 1.062
C2 4.543 -11.136 0.023
C3 7.549 1.149 -1.745
C4 -2.949 5.049 0.930
C5 -2.997 -2.674 0.314
C6 0.110 2.768 -0.633
Cl7 0.067 -0.478 0.324
N8 -0.927 -5.230 0.541
H9 2.874 0.825 0.193
H10 0.123 3.239 -0.331
H11 0.547 4.329 -0.259
H12 0.277 -1.164 -0.079
H13 0.438 0.730 -0.059
H14 1.004 0.884 -0.279